# Conformers, computed (gas phase, atoms numbered as in the SMILES, hydrogens last, from a machine-learned potential, ±0.4 kJ/mol)

## O=C(N[C@H]1CSCC[C@@H]1NO)c1ccccc1CCO

conformer: shape | energy above the lowest (kJ/mol)
1: O1-C2-N3-C4 -10°; C2-N3-C4-C5 159°; C8-C9-N10-O11 84°; C9-N10-O11-H31 -134°; O1-C2-C12-C13 -133°; hydrogen bond N10-H···O1 2.01 Å; hydrogen bond O20-H···O11 1.97 Å | 0.00
2: O1-C2-N3-C4 -10°; C2-N3-C4-C5 147°; C8-C9-N10-O11 -58°; C9-N10-O11-H31 -100°; O1-C2-C12-C13 -52°; hydrogen bond N3-H···O20 1.92 Å; hydrogen bond O11-H···O1 1.91 Å | 3.11
3: O1-C2-N3-C4 -1°; C2-N3-C4-C5 154°; C8-C9-N10-O11 164°; C9-N10-O11-H31 129°; O1-C2-C12-C13 -132°; N3 on C4 axial; N10 on C9 axial | 8.16
4: O1-C2-N3-C4 -6°; C2-N3-C4-C5 167°; C8-C9-N10-O11 67°; C9-N10-O11-H31 -129°; O1-C2-C12-C13 137° | 16.13
5: O1-C2-N3-C4 -1°; C2-N3-C4-C5 167°; C8-C9-N10-O11 -74°; C9-N10-O11-H31 128°; O1-C2-C12-C13 -138° | 23.10

## C=C[C@H]1CCC=C1c1ccc(F)cc1

1: C1-C2-C3-C4 114°; C6-C7-C8-C9 -148° | 0.00
2: C1-C2-C3-C4 116°; C6-C7-C8-C9 -9° | 1.06
3: C1-C2-C3-C4 -102°; C6-C7-C8-C9 -148° | 5.13
4: C1-C2-C3-C4 3°; C6-C7-C8-C9 16° | 5.95
5: C1-C2-C3-C4 1°; C6-C7-C8-C9 25° | 6.08

## CC[C@H](/C=N/c1nnno1)O[C@H]1CN[C@@H](OC)C1

1: C1-C2-C3-C4 60°; C2-C3-C4-N5 96°; C4-N5-C6-N7 37°; C2-C3-O11-C12 -169°; C3-O11-C12-C13 68° | 0.00
2: C1-C2-C3-C4 -178°; C2-C3-C4-N5 107°; C4-N5-C6-N7 -36°; C2-C3-O11-C12 -163°; C3-O11-C12-C13 81° | 1.98
3: C1-C2-C3-C4 65°; C2-C3-C4-N5 -117°; C4-N5-C6-N7 40°; C2-C3-O11-C12 -162°; C3-O11-C12-C13 74° | 5.04
4: C1-C2-C3-C4 -172°; C2-C3-C4-N5 -120°; C4-N5-C6-N7 -39°; C2-C3-O11-C12 -140°; C3-O11-C12-C13 -56° | 6.87
5: C1-C2-C3-C4 60°; C2-C3-C4-N5 100°; C4-N5-C6-N7 154°; C2-C3-O11-C12 -164°; C3-O11-C12-C13 164° | 8.74